# Electron affinities of radicals (computed, gas phase, 298.15 K, ±2 kJ/mol)

radical	anion	electron affinity (kJ/mol)
[NH]C(=O)C1CCCC(C=O)N1	[NH-]C(=O)C1CCCC(C=O)N1	313
NC(=O)C1CCCC(C=O)[N]1	NC(=O)C1CCCC(C=O)[N-]1	182